# Calculated isomers (isolated molecules, 298.15 K)

## C12H8N4OS (±3 kJ/mol)

isomer,enthalpy above the lowest of these (kJ/mol)
N#Cc1ccc(C(N)=O)c(Sc2ccnnc2)c1,131.9
O=C(Nc1cnnc2ccncc12)c1cccs1,128.5
O=C(Nc1nccc2snnc12)c1ccccc1,67.1
O=C(Nc1nnns1)c1cccc2ccccc12,84.8
O=C(Nc1ccncn1)c1ccc2nscc2c1,0.0
O=C(Nc1ccccc1)c1nncc2sncc12,85.0

## C10H15N2O8P (±1.3 kJ/mol)

isomer,enthalpy above the lowest of these (kJ/mol)
COc1nc(C[C@](O)(CO)C(=O)O[P@](C)CC(=O)O)no1,9.7
COc1nc(C[C@](O)(CO)C(=O)O[P@@](C)CC(=O)O)no1,0.0

## C7H11NO4 (±0.9 kJ/mol)

isomer,enthalpy above the lowest of these (kJ/mol)
CC(=O)N[C@H]1C[C@@H](CO)OC1=O,0.0
CC(=O)N[C@H]1C[C@H](CO)OC1=O,4.7

## C11H11F3N2O2 (±3 kJ/mol)

isomer,enthalpy above the lowest of these (kJ/mol)
COc1ccc([C@](N)(C#N)COC(F)(F)F)cc1,11.2
CC(=O)N/C(Cc1ccc(C(F)(F)F)cc1)=N\O,0.0